## Vibrations of COC(=O)/C=C/C=C/[SiH3], C6H10O2Si (calculated, gas phase, harmonic)

Frequencies (harmonic, cm-1): 46, 71, 82, 110, 153, 173, 175, 235, 266, 286, 339, 390, 512, 633, 639, 728, 738, 814, 831, 896, 942, 946, 955, 973, 990, 1039, 1050, 1143, 1186, 1187, 1222, 1257, 1313, 1326, 1353, 1478, 1496, 1508, 1622, 1688, 1778, 2250, 2252, 2257, 3066, 3123, 3138, 3148, 3170, 3182, 3198
Zero-point energy: 3.927 eV
Entropy at 298.15 K (vibrations below 60 cm^-1 counted as 60): 438.2 J/(mol K)
Rotational constants (GHz): 7.704, 0.365, 0.351